**Calculated effects of one substituent (gas phase, 298.15 K, machine-learned potential, ±0.5 kcal/mol)**

**Bond dissociation enthalpy**

substituent,molecule,product,bond dissociation enthalpy (kcal/mol)
cyano,N#CC#CCC1CC1,[C]#CC#N + [CH2]C1CC1,126.7
4-pyridyl,C(#Cc1ccncc1)CC1CC1,[C]#Cc1ccncc1 + [CH2]C1CC1,122.3
fluoromethyl,FCC#CCC1CC1,[C]#CCF + [CH2]C1CC1,122.7
hydroxymethyl,OCC#CCC1CC1,[C]#CCO + [CH2]C1CC1,122.0
methyl,CC#CCC1CC1,[C]#CC + [CH2]C1CC1,121.3
2-oxopropyl,CC(=O)CC#CCC1CC1,[C]#CCC(C)=O + [CH2]C1CC1,122.5
H,C#CCC1CC1 (propargylcyclopropane),[C]#C + [CH2]C1CC1,122.1
cyclobutyl,C(#CC1CCC1)CC1CC1,[C]#CC1CCC1 + [CH2]C1CC1,121.5

**Deprotonation enthalpy**

substituent,molecule,product,deprotonation enthalpy (kcal/mol)
methoxy,COCNCC(=O)OC,COCN[CH-]C(=O)OC,369.2
methylthio,COC(=O)CNCSC,COC(=O)[CH-]NCSC,366.7
aminomethyl,COC(=O)CNCCN,COC(=O)[CH-]NCCN,365.0
vinyl,C=CCNCC(=O)OC,C=CCN[CH-]C(=O)OC,369.1
carboxy,COC(=O)CNCC(=O)O,COC(=O)[CH-]NCC(=O)O,355.6
acetamido,COC(=O)CNCNC(C)=O,COC(=O)[CH-]NCNC(C)=O,356.1
cyano,COC(=O)CNCC#N,COC(=O)[CH-]NCC#N,359.0
carbamoyl,COC(=O)CNCC(N)=O,COC(=O)[CH-]NCC(N)=O,362.4

substituent,molecule,product,deprotonation enthalpy (kcal/mol)
carbamoyl,CC(CCN)C(N)=O,C[C-](CCN)C(N)=O,374.0
cyano,CC(C#N)CCN,C[C-](C#N)CCN,372.4
nitro,CC(CCN)[N+](=O)[O-],C[C-](CCN)[N+](=O)[O-],353.3
acetyl,CC(=O)C(C)CCN,CC(=O)[C-](C)CCN,366.4
methoxycarbonyl,COC(=O)C(C)CCN,COC(=O)[C-](C)CCN,368.3
formyl,CC(C=O)CCN,C[C-](C=O)CCN,361.0
methylsulfonyl,CC(CCN)S(C)(=O)=O,C[C-](CCN)S(C)(=O)=O,370.3
carboxy,CC(CCN)C(=O)O,C[C-](CCN)C(=O)O,367.6